Electron affinities of radicals, computed (gas phase, 298.15 K, ±0.02 eV):

radical: anion, electron affinity (eV)
[CH2]C(=O)C=CC(O)C=C: C=CC(O)C=CC([CH2-])=O, 2.553
C=CC([O])C=CC(C)=O: C=CC([O-])C=CC(C)=O, 2.726
CC(O)=CC([O])=O: CC(O)=CC(=O)[O-], 3.899